Computed reaction energies (gas phase, 298.15 K, from a machine-learned potential, ±0.6 kcal/mol):

| reaction | type | reaction enthalpy (kcal/mol) | ΔG (kcal/mol) | log10 K |
| --- | --- | --- | --- | --- |
| C=CCOC(=O)CBr + methane, C = propene, C=CC + COC(=O)CBr | exchange of groups with methane | 3.6 | 1.4 | -1.0 |